## Conformers (calculated, gas phase, atoms numbered as in the SMILES, hydrogens last, ±0.004 eV)

### CNC(=O)Cc1ccccc1

conformer,shape,relative energy (eV)
1,C1-N2-C3-O4 2°; N2-C3-C5-C6 4°; C3-C5-C6-C7 -93°,0.000
2,C1-N2-C3-O4 2°; N2-C3-C5-C6 5°; C3-C5-C6-C7 -90°,0.001
3,C1-N2-C3-O4 -7°; N2-C3-C5-C6 -79°; C3-C5-C6-C7 -57°,0.050
4,C1-N2-C3-O4 7°; N2-C3-C5-C6 89°; C3-C5-C6-C7 59°,0.053
5,C1-N2-C3-O4 2°; N2-C3-C5-C6 109°; C3-C5-C6-C7 -38°,0.123

### CNC(=O)Cc1ccco1

conformer,shape,relative energy (eV)
1,C1-N2-C3-O4 1°; N2-C3-C5-C6 38°; C3-C5-C6-C7 106°,0.000
2,C1-N2-C3-O4 1°; N2-C3-C5-C6 39°; C3-C5-C6-C7 108°,0.004
3,C1-N2-C3-O4 169°; N2-C3-C5-C6 70°; C3-C5-C6-C7 45°,0.165
4,C1-N2-C3-O4 -177°; N2-C3-C5-C6 92°; C3-C5-C6-C7 100°,0.181
5,C1-N2-C3-O4 -175°; N2-C3-C5-C6 86°; C3-C5-C6-C7 77°,0.183

### COC(=O)CC(=O)NCBr

conformer,shape,relative energy (eV)
1,C1-O2-C3-O4 -1°; O2-C3-C5-C6 142°; C3-C5-C6-O7 -148°; C5-C6-N8-C9 -175°; C6-N8-C9-Br10 86°; hydrogen bond N8-H···O4 1.97 Å,0.000
2,C1-O2-C3-O4 -1°; O2-C3-C5-C6 165°; C3-C5-C6-O7 -171°; C5-C6-N8-C9 173°; C6-N8-C9-Br10 -89°; hydrogen bond N8-H···O4 1.92 Å,0.012
3,C1-O2-C3-O4 2°; O2-C3-C5-C6 70°; C3-C5-C6-O7 122°; C5-C6-N8-C9 171°; C6-N8-C9-Br10 -87°,0.099
4,C1-O2-C3-O4 1°; O2-C3-C5-C6 106°; C3-C5-C6-O7 -101°; C5-C6-N8-C9 11°; C6-N8-C9-Br10 78°,0.161
5,C1-O2-C3-O4 0°; O2-C3-C5-C6 -120°; C3-C5-C6-O7 101°; C5-C6-N8-C9 -8°; C6-N8-C9-Br10 -79°,0.161

### COC(=O)CC(=O)NCC(C)C

conformer,shape,relative energy (eV)
1,C1-O2-C3-O4 -1°; O2-C3-C5-C6 147°; C3-C5-C6-O7 -154°; C5-C6-N8-C9 180°; C6-N8-C9-C10 82°; hydrogen bond N8-H···O4 1.98 Å,0.000
2,C1-O2-C3-O4 1°; O2-C3-C5-C6 -150°; C3-C5-C6-O7 159°; C5-C6-N8-C9 -178°; C6-N8-C9-C10 103°; hydrogen bond N8-H···O4 1.96 Å,0.016
3,C1-O2-C3-O4 1°; O2-C3-C5-C6 -162°; C3-C5-C6-O7 170°; C5-C6-N8-C9 -178°; C6-N8-C9-C10 103°; hydrogen bond N8-H···O4 1.93 Å,0.023
4,C1-O2-C3-O4 0°; O2-C3-C5-C6 177°; C3-C5-C6-O7 179°; C5-C6-N8-C9 179°; C6-N8-C9-C10 -82°; hydrogen bond N8-H···O4 1.93 Å,0.061
5,C1-O2-C3-O4 2°; O2-C3-C5-C6 54°; C3-C5-C6-O7 80°; C5-C6-N8-C9 174°; C6-N8-C9-C10 -99°,0.136

### COC(=O)CC(=O)NCCN

conformer,shape,relative energy (eV)
1,C1-O2-C3-O4 0°; O2-C3-C5-C6 137°; C3-C5-C6-O7 -109°; C5-C6-N8-C9 -167°; C6-N8-C9-C10 82°,0.000
2,C1-O2-C3-O4 0°; O2-C3-C5-C6 132°; C3-C5-C6-O7 -143°; C5-C6-N8-C9 -171°; C6-N8-C9-C10 89°; hydrogen bond N8-H···O4 2.01 Å,0.011
3,C1-O2-C3-O4 1°; O2-C3-C5-C6 -154°; C3-C5-C6-O7 158°; C5-C6-N8-C9 -180°; C6-N8-C9-C10 -81°; hydrogen bond N8-H···O4 1.96 Å,0.024
4,C1-O2-C3-O4 1°; O2-C3-C5-C6 -153°; C3-C5-C6-O7 163°; C5-C6-N8-C9 -178°; C6-N8-C9-C10 83°; hydrogen bond N8-H···O4 1.96 Å,0.026
5,C1-O2-C3-O4 0°; O2-C3-C5-C6 -154°; C3-C5-C6-O7 99°; C5-C6-N8-C9 168°; C6-N8-C9-C10 -97°,0.048

### COC(=O)CC(=O)NCCc1ccccc1

conformer,shape,relative energy (eV)
1,C1-O2-C3-O4 2°; O2-C3-C5-C6 77°; C3-C5-C6-O7 130°; C5-C6-N8-C9 173°; C6-N8-C9-C10 -69°,0.000
2,C1-O2-C3-O4 1°; O2-C3-C5-C6 -146°; C3-C5-C6-O7 160°; C5-C6-N8-C9 -174°; C6-N8-C9-C10 73°; hydrogen bond N8-H···O4 1.97 Å,0.012
3,C1-O2-C3-O4 -1°; O2-C3-C5-C6 152°; C3-C5-C6-O7 -163°; C5-C6-N8-C9 178°; C6-N8-C9-C10 -80°; hydrogen bond N8-H···O4 1.96 Å,0.027
4,C1-O2-C3-O4 -1°; O2-C3-C5-C6 165°; C3-C5-C6-O7 -174°; C5-C6-N8-C9 178°; C6-N8-C9-C10 -81°; hydrogen bond N8-H···O4 1.94 Å,0.031
5,C1-O2-C3-O4 -1°; O2-C3-C5-C6 132°; C3-C5-C6-O7 -145°; C5-C6-N8-C9 180°; C6-N8-C9-C10 135°; hydrogen bond N8-H···O4 2.06 Å,0.037